Conformers of O=C(N[C@@H]1CCC[C@@H]1COC1CCCC1)c1nnon1 (calculated, gas phase, atoms numbered as in the SMILES, hydrogens last, from a machine-learned potential, ±0.1 kcal/mol):

conformer	shape	relative energy (kcal/mol)
1	O1-C2-N3-C4 -1°; C2-N3-C4-C5 -71°; C7-C8-C9-O10 170°; C8-C9-O10-C11 -179°; C9-O10-C11-C12 -85°; hydrogen bond N3-H···O10 2.05 Å	0.00
2	O1-C2-N3-C4 13°; C2-N3-C4-C5 -163°; C7-C8-C9-O10 -52°; C8-C9-O10-C11 -177°; C9-O10-C11-C12 -69°	1.95
3	O1-C2-N3-C4 16°; C2-N3-C4-C5 -170°; C7-C8-C9-O10 -178°; C8-C9-O10-C11 -174°; C9-O10-C11-C12 74°	3.32
4	O1-C2-N3-C4 0°; C2-N3-C4-C5 -167°; C7-C8-C9-O10 60°; C8-C9-O10-C11 176°; C9-O10-C11-C12 -167°	3.54
5	O1-C2-N3-C4 -1°; C2-N3-C4-C5 -156°; C7-C8-C9-O10 60°; C8-C9-O10-C11 179°; C9-O10-C11-C12 71°	3.66